# Calculated bond lengths and angles of C/N=C(/CCO)CC(C)=O (isolated molecules, atoms numbered as in the SMILES, hydrogens last)

bond: length (Å)
C1-N2: 1.453
N2=C3: 1.274
C3-C4: 1.506
C4-C5: 1.517
C5-O6: 1.413
C3-C7: 1.518
C7-C8: 1.523
C8-C9: 1.506
C8=O10: 1.210

angle: value (degrees)
C1-N2-C3: 120.4
N2-C3-C4: 119.1
N2-C3-C7: 124.9
C4-C3-C7: 116.0
C3-C4-C5: 114.2
C4-C5-O6: 112.1
C3-C7-C8: 112.1
C7-C8-C9: 116.6
C7-C8-O10: 121.1
C9-C8-O10: 122.3